**Calculated bonds broken and formed (isolated molecules, 298.15 K, bond dissociation enthalpies in kcal/mol, ±0.5 kcal/mol)**

CN(C)CN(C)C=CC(=O)O + [H][H] → CNCN(C)C + C=CC(=O)O; broken N-C in CN(C)CN(C)C=CC(=O)O 104.2, H-H in [H][H] 104.1; formed N-H in CNCN(C)C 94.4, C-H in C=CC(=O)O 112.2; ΔH 208.3 - 206.6 = 1.7 kcal/mol